Reaction energies, calculated (gas phase, 298.15 K, ±0.4 to 1 kcal/mol)

reaction: type, reaction enthalpy (kcal/mol), ΔG (kcal/mol)
- C=CCC=NN + [H][H] (hydrogen) = C=CCCNN: hydrogenation of the C=N bond, -15.0, -7.2
- C=CCC=NN + Cl (hydrogen chloride) = NN=CCCCCl: addition of hydrogen chloride to the C=C bond, -15.3, -5.3
- C=CCC=NN + C (methane) = C=CC (propene) + CC=NN: exchange of groups with methane, 1.8, -0.8
- C=CCC=NN + Br (hydrogen bromide) = CC(Br)CC=NN: addition of hydrogen bromide to the C=C bond, -20.0, -10.0
- NCC1CC(c2ccccc2)CCC1=O + ClCl (chlorine) = NCC1CC(c2ccccc2)CC(Cl)C1=O + Cl (hydrogen chloride): chlorination of a saturated carbon, -27.3, -27.0
- NCC1CC(c2ccccc2)CCC1=O + CO (methanol) = COC1(O)CCC(c2ccccc2)CC1CN: addition of methanol to the carbonyl group, -12.8, 1.3
- NCC1CC(c2ccccc2)CCC1=O + O[N+](=O)[O-] (nitric acid) = NCC1CC(c2ccccc2[N+](=O)[O-])CCC1=O + O (water): nitration of the aromatic ring with nitric acid, -27.5, -25.7
- NCC1CC(c2ccccc2)CCC1=O + [H][H] (hydrogen) = NCC1CC(c2ccccc2)CCC1O: hydrogenation of the C=O bond, -16.9, -7.6
- CC(C)CNS(=O)(=O)CC=O + CN (methylamine) = CN=CCS(=O)(=O)NCC(C)C + O (water): imine formation with methylamine, -7.4, -5.7
- CC(C)CNS(=O)(=O)CC=O + C (methane) = CC(C)C (isobutane) + CNS(=O)(=O)CC=O: exchange of groups with methane, 4.9, 3.1
- CC(C)CNS(=O)(=O)CC=O + ClCl (chlorine) = CC(CCl)CNS(=O)(=O)CC=O + Cl (hydrogen chloride): chlorination of a saturated carbon, -29.0, -28.1
- CC(C)CNS(=O)(=O)CC=O + ClCl (chlorine) = CC(C)C(Cl)NS(=O)(=O)CC=O + Cl (hydrogen chloride): chlorination of a saturated carbon, -32.5, -31.2